## Computed bond lengths and angles (isolated molecules, atoms numbered as in the SMILES, hydrogens last)

### C#C[C@H]1N[C@H]2CCN[C@H]2CO1

{"bond": "C1#C2", "length_angstrom": 1.205}
{"bond": "C2-C3", "length_angstrom": 1.471}
{"bond": "C3-N4", "length_angstrom": 1.447}
{"bond": "N4-C5", "length_angstrom": 1.458}
{"bond": "C5-C6", "length_angstrom": 1.538}
{"bond": "C6-C7", "length_angstrom": 1.526}
{"bond": "C7-N8", "length_angstrom": 1.462}
{"bond": "N8-C9", "length_angstrom": 1.460}
{"bond": "C9-C10", "length_angstrom": 1.522}
{"bond": "C10-O11", "length_angstrom": 1.420}
{"bond": "O11-C3", "length_angstrom": 1.431}
{"bond": "C9-C5", "length_angstrom": 1.548}

{"angle": "C1-C2-C3", "value_degrees": 178.4}
{"angle": "C2-C3-N4", "value_degrees": 109.0}
{"angle": "C2-C3-O11", "value_degrees": 110.5}
{"angle": "N4-C3-O11", "value_degrees": 113.9}
{"angle": "C3-N4-C5", "value_degrees": 111.5}
{"angle": "N4-C5-C6", "value_degrees": 111.1}
{"angle": "N4-C5-C9", "value_degrees": 111.5}
{"angle": "C6-C5-C9", "value_degrees": 104.6}
{"angle": "C5-C6-C7", "value_degrees": 104.3}
{"angle": "C6-C7-N8", "value_degrees": 101.9}
{"angle": "C7-N8-C9", "value_degrees": 104.7}
{"angle": "N8-C9-C10", "value_degrees": 113.2}
{"angle": "N8-C9-C5", "value_degrees": 103.1}
{"angle": "C10-C9-C5", "value_degrees": 109.3}

### Fc1ccc([C@H]2C[C@H]2CCl)cc1

{"bond": "F1-C2", "length_angstrom": 1.344}
{"bond": "C2:C3", "length_angstrom": 1.384}
{"bond": "C3:C4", "length_angstrom": 1.388}
{"bond": "C4:C5", "length_angstrom": 1.398}
{"bond": "C5-C6", "length_angstrom": 1.491}
{"bond": "C6-C7", "length_angstrom": 1.502}
{"bond": "C7-C8", "length_angstrom": 1.505}
{"bond": "C8-C9", "length_angstrom": 1.492}
{"bond": "C9-Cl10", "length_angstrom": 1.795}
{"bond": "C5:C11", "length_angstrom": 1.393}
{"bond": "C11:C12", "length_angstrom": 1.392}
{"bond": "C12:C2", "length_angstrom": 1.381}
{"bond": "C8-C6", "length_angstrom": 1.510}

{"angle": "F1-C2-C3", "value_degrees": 118.9}
{"angle": "F1-C2-C12", "value_degrees": 118.9}
{"angle": "C3-C2-C12", "value_degrees": 122.2}
{"angle": "C2-C3-C4", "value_degrees": 118.5}
{"angle": "C3-C4-C5", "value_degrees": 121.1}
{"angle": "C4-C5-C6", "value_degrees": 119.7}
{"angle": "C4-C5-C11", "value_degrees": 118.5}
{"angle": "C6-C5-C11", "value_degrees": 121.7}
{"angle": "C5-C6-C7", "value_degrees": 120.9}
{"angle": "C5-C6-C8", "value_degrees": 121.1}
{"angle": "C7-C6-C8", "value_degrees": 60.0}
{"angle": "C6-C7-C8", "value_degrees": 60.3}
{"angle": "C7-C8-C9", "value_degrees": 118.1}
{"angle": "C7-C8-C6", "value_degrees": 59.8}